Computed conformers (isolated molecules, atoms numbered as in the SMILES, hydrogens last, from a machine-learned potential, ±0.1 kcal/mol)

CC#CC/C(=N\C)N(C)C:

conformer,shape,relative energy (kcal/mol)
1,C3-C4-C5-N6 88°; C4-C5-N8-C9 42°,0.00
2,C3-C4-C5-N6 117°; C4-C5-N8-C9 -175°,0.96

CC#CC/C(=N/C)c1ccccc1:

conformer,shape,relative energy (kcal/mol)
1,C3-C4-C5-N6 124°; C4-C5-C8-C9 117°,0.00
2,C3-C4-C5-N6 120°; C4-C5-C8-C9 115°,0.02
3,C3-C4-C5-N6 127°; C4-C5-C8-C9 122°,0.05
4,C3-C4-C5-N6 -121°; C4-C5-C8-C9 68°,0.05
5,C3-C4-C5-N6 -121°; C4-C5-C8-C9 -105°,0.08

CC#CC/C(=N\C)c1ccccc1:

conformer,shape,relative energy (kcal/mol)
1,C3-C4-C5-N6 89°; C4-C5-C8-C9 20°,0.00
2,C3-C4-C5-N6 91°; C4-C5-C8-C9 17°,0.01
3,C3-C4-C5-N6 89°; C4-C5-C8-C9 19°,0.01

CC#CC/C(=N/C)c1ccncc1:

conformer,shape,relative energy (kcal/mol)
1,C3-C4-C5-N6 121°; C4-C5-C8-C9 -69°,0.00
2,C3-C4-C5-N6 124°; C4-C5-C8-C9 103°,0.01
3,C3-C4-C5-N6 119°; C4-C5-C8-C9 88°,0.09

CC#CC/C(=N\C)c1ccncc1:

conformer,shape,relative energy (kcal/mol)
1,C3-C4-C5-N6 -92°; C4-C5-C8-C9 -18°,0.00
2,C3-C4-C5-N6 93°; C4-C5-C8-C9 -163°,0.00
3,C3-C4-C5-N6 -95°; C4-C5-C8-C9 -15°,0.02
4,C3-C4-C5-N6 93°; C4-C5-C8-C9 -165°,0.02
5,C3-C4-C5-N6 90°; C4-C5-C8-C9 -162°,0.03

CC#CC/C(CC(C)=O)=N/C:

conformer,shape,relative energy (kcal/mol)
1,C3-C4-C5-C6 47°; C4-C5-C6-C7 -91°; C5-C6-C7-C8 146°,0.00
2,C3-C4-C5-C6 56°; C4-C5-C6-C7 88°; C5-C6-C7-C8 171°,0.38
3,C3-C4-C5-C6 55°; C4-C5-C6-C7 84°; C5-C6-C7-C8 178°,0.39
4,C3-C4-C5-C6 55°; C4-C5-C6-C7 84°; C5-C6-C7-C8 180°,0.40